Enthalpies of isomers (computed, isolated molecules, 298.15 K, machine-learned potential, ±1.3 kJ/mol)

C17H27N3O3S

{"isomer": "C=C[C@](CN)(c1conc1CCO)[C@]12CCOCC[C@H]1SCNC2", "relative_enthalpy_kj_per_mol": 0}
{"isomer": "C=C[C@](CN)(c1conc1CCO)[C@]12CCOCC[C@@H]1SCNC2", "relative_enthalpy_kj_per_mol": 4}
{"isomer": "C=C[C@](CN)(c1conc1CCO)[C@@]12CCOCC[C@H]1SCNC2", "relative_enthalpy_kj_per_mol": 8}
{"isomer": "C=C[C@](CN)(c1conc1CCO)[C@@]12CCOCC[C@@H]1SCNC2", "relative_enthalpy_kj_per_mol": 16}

C5H13N

{"isomer": "CC(C)[C@H](C)N", "relative_enthalpy_kj_per_mol": 0}
{"isomer": "CCC(N)CC", "relative_enthalpy_kj_per_mol": 4}
{"isomer": "CC(C)CCN", "relative_enthalpy_kj_per_mol": 11}
{"isomer": "CCCN(C)C", "relative_enthalpy_kj_per_mol": 59}